Acidities, computed (isolated molecules, 298.15 K, ±0.5 kcal/mol):

**CP(C)NC(=O)N[N+](=O)[O-]**

ion formed: atom | deprotonation enthalpy (kcal/mol)
CP(C)NC(=O)[N-][N+](=O)[O-]: N | 326.4
CP(C)[N-]C(=O)N[N+](=O)[O-]: N | 339.0

**CS(=O)(=O)NC(=O)NC(=O)O**

CS(=O)(=O)[N-]C(=O)NC(=O)O: N | 312.0
CS(=O)(=O)NC(=O)NC(=O)[O-]: O | 314.9
CS(=O)(=O)NC(=O)[N-]C(=O)O: N | 325.5
[CH2-]S(=O)(=O)NC(=O)NC(=O)O: C | 339.5

**CS(=O)(=O)NC(=O)NCN**

CS(=O)(=O)[N-]C(=O)NCN: N | 329.9
CS(=O)(=O)NC(=O)[N-]CN: N | 343.0
[CH2-]S(=O)(=O)NC(=O)NCN: C | 352.7
CS(=O)(=O)NC(=O)NC[NH-]: N | 374.6

**CS(=O)(=O)NC(=O)Nc1ccco1**

CS(=O)(=O)[N-]C(=O)Nc1ccco1: N | 325.4
CS(=O)(=O)NC(=O)[N-]c1ccco1: N | 330.4
[CH2-]S(=O)(=O)NC(=O)Nc1ccco1: C | 349.2

**CS(=O)(=O)NC(N)=O**

CS(=O)(=O)[N-]C(N)=O: N | 332.3
CS(=O)(=O)NC([NH-])=O: N | 346.0
[CH2-]S(=O)(=O)NC(N)=O: C | 354.9

**CS(=O)NC(=O)NC(C)(C)C**

CS(=O)[N-]C(=O)NC(C)(C)C: N | 339.3
CS(=O)NC(=O)[N-]C(C)(C)C: N | 346.6
[CH2-]S(=O)NC(=O)NC(C)(C)C: C | 357.8